**Computed conformers of C#CC[C@H](N)CSC (gas phase, atoms numbered as in the SMILES, hydrogens last, ±0.004 eV)**

conformer	shape	relative energy (eV)
1	C2-C3-C4-N5 -175°; C3-C4-N5-H13 -173°; C3-C4-C6-S7 -178°; C4-C6-S7-C8 72°	0.000
2	C2-C3-C4-N5 -57°; C3-C4-N5-H13 58°; C3-C4-C6-S7 70°; C4-C6-S7-C8 96°	0.026
3	C2-C3-C4-N5 -175°; C3-C4-N5-H13 -71°; C3-C4-C6-S7 65°; C4-C6-S7-C8 -98°	0.028
4	C2-C3-C4-N5 61°; C3-C4-N5-H13 -178°; C3-C4-C6-S7 -65°; C4-C6-S7-C8 -73°	0.029
5	C2-C3-C4-N5 -64°; C3-C4-N5-H13 173°; C3-C4-C6-S7 -66°; C4-C6-S7-C8 -73°	0.029